Conformers (calculated, gas phase, atoms numbered as in the SMILES, hydrogens last, ±0.4 kJ/mol):

C=CCC(=O)C(=O)O

conformer: shape, ΔE (kJ/mol)
1: C1-C2-C3-C4 -109°; C2-C3-C4-O5 111°; C3-C4-C6-O7 -4°; C4-C6-O8-H14 0°; hydrogen bond O8-H···O5 2.02 Å, 0.0
2: C1-C2-C3-C4 -125°; C2-C3-C4-O5 -6°; C3-C4-C6-O7 0°; C4-C6-O8-H14 0°; hydrogen bond O8-H···O5 2.02 Å, 0.1
3: C1-C2-C3-C4 -2°; C2-C3-C4-O5 -3°; C3-C4-C6-O7 0°; C4-C6-O8-H14 0°; hydrogen bond O8-H···O5 2.00 Å, 8.4
4: C1-C2-C3-C4 128°; C2-C3-C4-O5 5°; C3-C4-C6-O7 -3°; C4-C6-O8-H14 -180°, 11.5

C=NOC(=O)CC(C)C

1: C1-N2-O3-C4 180°; N2-O3-C4-O5 2°; O3-C4-C6-C7 -159°; C4-C6-C7-C8 -170°, 0.0
2: C1-N2-O3-C4 -179°; N2-O3-C4-O5 179°; O3-C4-C6-C7 -175°; C4-C6-C7-C8 71°, 0.6
3: C1-N2-O3-C4 -175°; N2-O3-C4-O5 2°; O3-C4-C6-C7 -133°; C4-C6-C7-C8 63°, 0.7
4: C1-N2-O3-C4 176°; N2-O3-C4-O5 -3°; O3-C4-C6-C7 -72°; C4-C6-C7-C8 179°, 2.1

FCCO[SiH2]S

1: F1-C2-C3-O4 69°; C2-C3-O4-Si5 -82°; C3-O4-Si5-S6 97°; O4-Si5-S6-H13 -71°, 0.0
2: F1-C2-C3-O4 68°; C2-C3-O4-Si5 -116°; C3-O4-Si5-S6 -64°; O4-Si5-S6-H13 -66°, 2.5
3: F1-C2-C3-O4 70°; C2-C3-O4-Si5 -158°; C3-O4-Si5-S6 -62°; O4-Si5-S6-H13 -68°, 2.7
4: F1-C2-C3-O4 -70°; C2-C3-O4-Si5 158°; C3-O4-Si5-S6 -56°; O4-Si5-S6-H13 -63°, 2.8
5: F1-C2-C3-O4 -179°; C2-C3-O4-Si5 -167°; C3-O4-Si5-S6 61°; O4-Si5-S6-H13 69°, 4.7